Calculated geometry of O=C(/C=C\CCO)OCC(F)F, C7H10F2O3 (gas phase, Å, at the energy minimum):

22
C7H10F2O3
H 1.474 -1.559 1.130
H -0.060 -3.135 0.247
F 3.670 2.137 -0.789
C -0.257 -2.086 0.057
H -1.357 -0.830 -1.278
H 2.427 3.684 -0.904
H -1.589 -2.560 -1.519
C 2.399 2.606 -0.748
C 1.746 2.244 0.562
H -3.591 -1.565 -0.592
H -2.172 -0.026 0.771
H 2.356 2.621 1.378
F 1.729 2.038 -1.778
O -0.499 0.879 0.162
C -1.469 -1.782 -0.763
C 0.496 0.249 0.441
C 0.609 -1.211 0.584
O -2.698 -0.765 1.096
H 0.747 2.672 0.599
H -2.905 -2.701 0.570
O 1.689 0.831 0.698
C -2.745 -1.741 0.079

Rotational constants (GHz): 2.135, 0.410, 0.403